Conformers (calculated, isolated molecules, atoms numbered as in the SMILES, hydrogens last, from a machine-learned potential, ±0.4 kJ/mol):

OB(O)c1ccc(Oc2ccccc2)cc1:

| conformer | shape | relative energy (kJ/mol) |
| --- | --- | --- |
| 1 | H17-O1-B2-O3 0°; O1-B2-O3-H18 179°; O1-B2-C4-C5 -3°; C6-C7-O8-C9 -30°; C7-O8-C9-C10 134° | 0.00 |
| 2 | H17-O1-B2-O3 180°; O1-B2-O3-H18 0°; O1-B2-C4-C5 179°; C6-C7-O8-C9 -158°; C7-O8-C9-C10 54° | 0.06 |
| 3 | H17-O1-B2-O3 0°; O1-B2-O3-H18 0°; O1-B2-C4-C5 -1°; C6-C7-O8-C9 -160°; C7-O8-C9-C10 -129° | 8.25 |
| 4 | H17-O1-B2-O3 0°; O1-B2-O3-H18 0°; O1-B2-C4-C5 0°; C6-C7-O8-C9 -40°; C7-O8-C9-C10 -41° | 8.27 |
| 5 | H17-O1-B2-O3 0°; O1-B2-O3-H18 0°; O1-B2-C4-C5 179°; C6-C7-O8-C9 -47°; C7-O8-C9-C10 152° | 8.60 |

OCCc1ccc(-c2ccc(F)cc2)cc1:

| conformer | shape | relative energy (kJ/mol) |
| --- | --- | --- |
| 1 | H17-O1-C2-C3 59°; O1-C2-C3-C4 -62°; C2-C3-C4-C5 -82°; C6-C7-C8-C9 38° | 0.00 |
| 2 | H17-O1-C2-C3 179°; O1-C2-C3-C4 180°; C2-C3-C4-C5 -82°; C6-C7-C8-C9 -140° | 4.80 |
| 3 | H17-O1-C2-C3 -66°; O1-C2-C3-C4 -177°; C2-C3-C4-C5 -97°; C6-C7-C8-C9 -40° | 5.38 |
| 4 | H17-O1-C2-C3 -172°; O1-C2-C3-C4 68°; C2-C3-C4-C5 -83°; C6-C7-C8-C9 -142° | 5.92 |
| 5 | H17-O1-C2-C3 69°; O1-C2-C3-C4 64°; C2-C3-C4-C5 -91°; C6-C7-C8-C9 39° | 8.57 |

OCCc1ccc(Br)cc1:

| conformer | shape | relative energy (kJ/mol) |
| --- | --- | --- |
| 1 | H11-O1-C2-C3 61°; O1-C2-C3-C4 -62°; C2-C3-C4-C5 -82° | 0.00 |
| 2 | H11-O1-C2-C3 -178°; O1-C2-C3-C4 180°; C2-C3-C4-C5 -89° | 4.15 |
| 3 | H11-O1-C2-C3 -173°; O1-C2-C3-C4 67°; C2-C3-C4-C5 -80° | 4.69 |
| 4 | H11-O1-C2-C3 71°; O1-C2-C3-C4 64°; C2-C3-C4-C5 90° | 7.85 |

19
OCCc1ccc(Br)cc1 conformer 1, 0.00 kJ/mol
O 2.34 -0.59 -1.35
C 2.20 0.73 -0.86
C 1.52 0.77 0.50
C 0.12 0.23 0.45
C -0.93 1.03 0.02
C -2.22 0.53 -0.09
C -2.46 -0.80 0.23
Br -4.21 -1.50 0.10
C -1.42 -1.63 0.65
C -0.14 -1.11 0.75
H 1.46 -0.97 -1.43
H 3.21 1.13 -0.79
H 1.64 1.34 -1.57
H 2.12 0.19 1.21
H 1.51 1.81 0.85
H -0.75 2.07 -0.22
H -3.04 1.16 -0.41
H -1.62 -2.66 0.90
H 0.67 -1.74 1.09

19
OCCc1ccc(Br)cc1 conformer 2, 4.15 kJ/mol
O 0.14 -1.58 3.25
C 0.09 -1.38 1.85
C 0.02 0.11 1.60
C -0.02 0.42 0.13
C 1.16 0.60 -0.60
C 1.13 0.85 -1.96
C -0.09 0.91 -2.61
Br -0.14 1.26 -4.47
C -1.28 0.73 -1.93
C -1.23 0.48 -0.56
H 0.21 -2.52 3.43
H -0.78 -1.87 1.41
H 0.99 -1.79 1.37
H -0.87 0.50 2.09
H 0.89 0.58 2.06
H 2.11 0.56 -0.08
H 2.05 1.00 -2.51
H -2.22 0.78 -2.45
H -2.16 0.35 -0.01

19
OCCc1ccc(Br)cc1 conformer 3, 4.69 kJ/mol
O -1.77 0.34 2.05
C -2.30 0.15 0.75
C -1.43 0.91 -0.23
C -0.04 0.34 -0.35
C 0.93 0.62 0.60
C 2.21 0.08 0.50
C 2.51 -0.75 -0.57
Br 4.25 -1.48 -0.71
C 1.56 -1.05 -1.53
C 0.29 -0.50 -1.41
H -2.25 -0.22 2.67
H -3.33 0.53 0.70
H -2.31 -0.92 0.49
H -1.92 0.89 -1.21
H -1.38 1.95 0.09
H 0.69 1.26 1.44
H 2.96 0.30 1.24
H 1.81 -1.70 -2.36
H -0.45 -0.73 -2.17

19
OCCc1ccc(Br)cc1 conformer 4, 7.85 kJ/mol
O 1.14 -2.20 -1.25
C 1.88 -1.52 -0.24
C 1.67 -0.01 -0.27
C 0.25 0.38 0.03
C -0.14 0.63 1.34
C -1.46 0.96 1.65
C -2.39 1.03 0.62
Br -4.18 1.48 1.02
C -2.02 0.79 -0.70
C -0.70 0.47 -0.98
H 1.54 -2.00 -2.10
H 2.94 -1.75 -0.33
H 1.52 -1.93 0.71
H 1.97 0.36 -1.26
H 2.34 0.44 0.46
H 0.58 0.58 2.14
H -1.76 1.15 2.67
H -2.76 0.86 -1.49
H -0.42 0.27 -2.01